# Reaction enthalpies from bond strengths, computed (gas phase, 298.15 K, bond dissociation enthalpies in kJ/mol, machine-learned potential, ±2 kJ/mol)

NC(=O)c1ccc(C2CC2)cn1 + Cl → NC(=O)c1ncc(C2CC2)cc1Cl + [H][H]: ΔH 89.1 kJ/mol
  broken: C-H in NC(=O)c1ccc(C2CC2)cn1 482.4, Cl-H in Cl 431.1
  formed: C-Cl in NC(=O)c1ncc(C2CC2)cc1Cl 389.0, H-H in [H][H] 435.4